Conformers, calculated (isolated molecules, atoms numbered as in the SMILES, hydrogens last, ±0.1 kcal/mol)

**NC(=O)[C@]12CC[C@@H]1CC2**

conformer,shape,ΔE (kcal/mol)
1,H10-N1-C2-O3 -177°; N1-C2-C4-C5 -88°,0.00
2,H10-N1-C2-O3 -2°; N1-C2-C4-C5 95°,2.19

**C#CCC(=O)CC=O**

conformer,shape,ΔE (kcal/mol)
1,C2-C3-C4-O5 -146°; C3-C4-C6-C7 61°; C4-C6-C7-O8 3°,0.00
2,C2-C3-C4-O5 141°; C3-C4-C6-C7 -64°; C4-C6-C7-O8 0°,0.03
3,C2-C3-C4-O5 -128°; C3-C4-C6-C7 -114°; C4-C6-C7-O8 137°,0.92
4,C2-C3-C4-O5 139°; C3-C4-C6-C7 -157°; C4-C6-C7-O8 133°,0.93

**COC/C=C/[C@@H](C=O)c1ccco1**

conformer,shape,ΔE (kcal/mol)
1,C1-O2-C3-C4 -71°; O2-C3-C4-C5 119°; C4-C5-C6-C7 123°; C5-C6-C7-O8 -7°; C5-C6-C9-C10 -7°,0.00
2,C1-O2-C3-C4 180°; O2-C3-C4-C5 0°; C4-C5-C6-C7 -120°; C5-C6-C7-O8 -101°; C5-C6-C9-C10 112°,0.03
3,C1-O2-C3-C4 -179°; O2-C3-C4-C5 1°; C4-C5-C6-C7 107°; C5-C6-C7-O8 -117°; C5-C6-C9-C10 126°,0.07
4,C1-O2-C3-C4 79°; O2-C3-C4-C5 10°; C4-C5-C6-C7 116°; C5-C6-C7-O8 -6°; C5-C6-C9-C10 -15°,0.29
5,C1-O2-C3-C4 -70°; O2-C3-C4-C5 123°; C4-C5-C6-C7 -124°; C5-C6-C7-O8 -94°; C5-C6-C9-C10 112°,0.31

**CO[C@@H]1N[C@@H](O)Cc2nocc21**

conformer,shape,ΔE (kcal/mol)
1,C1-O2-C3-N4 -68°; N4-C5-O6-H19 -53°,0.00
2,C1-O2-C3-N4 60°; N4-C5-O6-H19 175°,0.89
3,C1-O2-C3-N4 62°; N4-C5-O6-H19 -65°,0.94
4,C1-O2-C3-N4 -72°; N4-C5-O6-H19 -52°,2.22
5,C1-O2-C3-N4 57°; N4-C5-O6-H19 -55°,2.42

**CO[C@@H]1N[C@H](O)Cc2nocc21**

conformer,shape,ΔE (kcal/mol)
1,C1-O2-C3-N4 -71°; N4-C5-O6-H19 49°,0.00
2,C1-O2-C3-N4 61°; N4-C5-O6-H19 -57°,0.63
3,C1-O2-C3-N4 59°; N4-C5-O6-H19 49°,2.94

**C[Si](C)(CC(F)F)[C@@H]1C[C@@H](O)[C@@H](C=O)CN1**

conformer,shape,ΔE (kcal/mol)
1,C1-Si2-C4-C5 -51°; Si2-C4-C5-F6 -58°; C1-Si2-C8-C9 -64°; C9-C10-O11-H30 -176°; C10-C12-C13-O14 5°; Si2 on C8 equatorial; O11 on C10 axial; C13 on C12 equatorial; hydrogen bond O11-H···O14 2.11 Å,0.00
2,C1-Si2-C4-C5 166°; Si2-C4-C5-F6 175°; C1-Si2-C8-C9 159°; C9-C10-O11-H30 -176°; C10-C12-C13-O14 5°; Si2 on C8 equatorial; O11 on C10 axial; C13 on C12 equatorial; hydrogen bond O11-H···O14 2.11 Å,0.10
3,C1-Si2-C4-C5 80°; Si2-C4-C5-F6 -174°; C1-Si2-C8-C9 71°; C9-C10-O11-H30 -177°; C10-C12-C13-O14 9°; Si2 on C8 equatorial; O11 on C10 axial; C13 on C12 equatorial; hydrogen bond O11-H···O14 2.08 Å,0.36
4,C1-Si2-C4-C5 90°; Si2-C4-C5-F6 -171°; C1-Si2-C8-C9 78°; C9-C10-O11-H30 -178°; C10-C12-C13-O14 8°; Si2 on C8 equatorial; O11 on C10 axial; C13 on C12 equatorial; hydrogen bond O11-H···O14 2.08 Å,0.93
5,C1-Si2-C4-C5 48°; Si2-C4-C5-F6 -65°; C1-Si2-C8-C9 176°; C9-C10-O11-H30 57°; C10-C12-C13-O14 134°; Si2 on C8 equatorial; O11 on C10 axial; C13 on C12 equatorial,2.06